Effects of one substituent, calculated (isolated molecules, 298.15 K, machine-learned potential, ±0.6 kcal/mol):

Hydrolysis of the C(=O)-O bond with O:

{"substituent": "nitro", "molecule": "N#CCNC(=O)OC[N+](=O)[O-]", "product": "N#CCNC(=O)O + O=[N+]([O-])CO", "reaction_enthalpy_kcal_per_mol": -0.3}
{"substituent": "fluoro", "molecule": "N#CCNC(=O)OCF", "product": "N#CCNC(=O)O + OCF", "reaction_enthalpy_kcal_per_mol": -0.1}
{"substituent": "formyl", "molecule": "N#CCNC(=O)OCC=O", "product": "N#CCNC(=O)O + O=CCO", "reaction_enthalpy_kcal_per_mol": 0.5}
{"substituent": "bromo", "molecule": "N#CCNC(=O)OCBr", "product": "N#CCNC(=O)O + OCBr", "reaction_enthalpy_kcal_per_mol": 0.5}
{"substituent": "acetyl", "molecule": "CC(=O)COC(=O)NCC#N", "product": "CC(=O)CO + N#CCNC(=O)O", "reaction_enthalpy_kcal_per_mol": 0.6}
{"substituent": "trifluoromethyl", "molecule": "N#CCNC(=O)OCC(F)(F)F", "product": "N#CCNC(=O)O + OCC(F)(F)F", "reaction_enthalpy_kcal_per_mol": 1.2}
{"substituent": "methoxy", "molecule": "COCOC(=O)NCC#N", "product": "COCO + N#CCNC(=O)O", "reaction_enthalpy_kcal_per_mol": 1.4}
{"substituent": "cyano", "molecule": "N#CCNC(=O)OCC#N", "product": "N#CCNC(=O)O + N#CCO", "reaction_enthalpy_kcal_per_mol": 1.6}
{"substituent": "methylthio", "molecule": "CSCOC(=O)NCC#N", "product": "CSCO + N#CCNC(=O)O", "reaction_enthalpy_kcal_per_mol": 1.9}
{"substituent": "ethynyl", "molecule": "C#CCOC(=O)NCC#N", "product": "C#CCO + N#CCNC(=O)O", "reaction_enthalpy_kcal_per_mol": 2.6}
{"substituent": "acetamido", "molecule": "CC(=O)NCOC(=O)NCC#N", "product": "CC(=O)NCO + N#CCNC(=O)O", "reaction_enthalpy_kcal_per_mol": 3.0}
{"substituent": "hydroxymethyl", "molecule": "N#CCNC(=O)OCCO", "product": "N#CCNC(=O)O + OCCO", "reaction_enthalpy_kcal_per_mol": 3.7}
{"substituent": "phenyl", "molecule": "N#CCNC(=O)OCc1ccccc1", "product": "N#CCNC(=O)O + OCc1ccccc1", "reaction_enthalpy_kcal_per_mol": 4.3}
{"substituent": "cyclopropyl", "molecule": "N#CCNC(=O)OCC1CC1", "product": "N#CCNC(=O)O + OCC1CC1", "reaction_enthalpy_kcal_per_mol": 4.4}
{"substituent": "H", "molecule": "COC(=O)NCC#N", "product": "CO + N#CCNC(=O)O", "reaction_enthalpy_kcal_per_mol": 4.6}
{"substituent": "methyl", "molecule": "CCOC(=O)NCC#N", "product": "CCO + N#CCNC(=O)O", "reaction_enthalpy_kcal_per_mol": 4.7}
{"substituent": "tert-butyl", "molecule": "CC(C)(C)COC(=O)NCC#N", "product": "CC(C)(C)CO + N#CCNC(=O)O", "reaction_enthalpy_kcal_per_mol": 4.7}
{"substituent": "ethyl", "molecule": "CCCOC(=O)NCC#N", "product": "CCCO + N#CCNC(=O)O", "reaction_enthalpy_kcal_per_mol": 4.8}
{"substituent": "dimethylamino", "molecule": "CN(C)COC(=O)NCC#N", "product": "CN(C)CO + N#CCNC(=O)O", "reaction_enthalpy_kcal_per_mol": 4.8}
{"substituent": "isopropyl", "molecule": "CC(C)COC(=O)NCC#N", "product": "CC(C)CO + N#CCNC(=O)O", "reaction_enthalpy_kcal_per_mol": 4.9}

Proton affinity:

{"substituent": "cyano", "molecule": "CC(C)CC(=O)c1cccc(C#N)c1", "product": "CC(C)CC(=[OH+])c1cccc(C#N)c1", "proton_affinity_kcal_per_mol": 200.1}
{"substituent": "trifluoromethyl", "molecule": "CC(C)CC(=O)c1cccc(C(F)(F)F)c1", "product": "CC(C)CC(=[OH+])c1cccc(C(F)(F)F)c1", "proton_affinity_kcal_per_mol": 202.8}
{"substituent": "chloro", "molecule": "CC(C)CC(=O)c1cccc(Cl)c1", "product": "CC(C)CC(=[OH+])c1cccc(Cl)c1", "proton_affinity_kcal_per_mol": 203.2}
{"substituent": "formyl", "molecule": "CC(C)CC(=O)c1cccc(C=O)c1", "product": "CC(C)CC(=[OH+])c1cccc(C=O)c1", "proton_affinity_kcal_per_mol": 204.4}
{"substituent": "fluoro", "molecule": "CC(C)CC(=O)c1cccc(F)c1", "product": "CC(C)CC(=[OH+])c1cccc(F)c1", "proton_affinity_kcal_per_mol": 204.7}
{"substituent": "bromo", "molecule": "CC(C)CC(=O)c1cccc(Br)c1", "product": "CC(C)CC(=[OH+])c1cccc(Br)c1", "proton_affinity_kcal_per_mol": 205.4}
{"substituent": "acetyl", "molecule": "CC(=O)c1cccc(C(=O)CC(C)C)c1", "product": "CC(=O)c1cccc(C(=[OH+])CC(C)C)c1", "proton_affinity_kcal_per_mol": 206.9}
{"substituent": "methoxycarbonyl", "molecule": "COC(=O)c1cccc(C(=O)CC(C)C)c1", "product": "COC(=O)c1cccc(C(=[OH+])CC(C)C)c1", "proton_affinity_kcal_per_mol": 207.6}
{"substituent": "mercapto", "molecule": "CC(C)CC(=O)c1cccc(S)c1", "product": "CC(C)CC(=[OH+])c1cccc(S)c1", "proton_affinity_kcal_per_mol": 207.7}
{"substituent": "carbamoyl", "molecule": "CC(C)CC(=O)c1cccc(C(N)=O)c1", "product": "CC(C)CC(=[OH+])c1cccc(C(N)=O)c1", "proton_affinity_kcal_per_mol": 207.8}
{"substituent": "hydroxy", "molecule": "CC(C)CC(=O)c1cccc(O)c1", "product": "CC(C)CC(=[OH+])c1cccc(O)c1", "proton_affinity_kcal_per_mol": 208.6}
{"substituent": "methylthio", "molecule": "CSc1cccc(C(=O)CC(C)C)c1", "product": "CSc1cccc(C(=[OH+])CC(C)C)c1", "proton_affinity_kcal_per_mol": 209.2}
{"substituent": "vinyl", "molecule": "C=Cc1cccc(C(=O)CC(C)C)c1", "product": "C=Cc1cccc(C(=[OH+])CC(C)C)c1", "proton_affinity_kcal_per_mol": 209.5}
{"substituent": "methoxy", "molecule": "COc1cccc(C(=O)CC(C)C)c1", "product": "COc1cccc(C(=[OH+])CC(C)C)c1", "proton_affinity_kcal_per_mol": 210.2}
{"substituent": "cyclopropyl", "molecule": "CC(C)CC(=O)c1cccc(C2CC2)c1", "product": "CC(C)CC(=[OH+])c1cccc(C2CC2)c1", "proton_affinity_kcal_per_mol": 210.5}
{"substituent": "acetoxy", "molecule": "CC(=O)Oc1cccc(C(=O)CC(C)C)c1", "product": "CC(=O)Oc1cccc(C(=[OH+])CC(C)C)c1", "proton_affinity_kcal_per_mol": 210.5}
{"substituent": "phenyl", "molecule": "CC(C)CC(=O)c1cccc(-c2ccccc2)c1", "product": "CC(C)CC(=[OH+])c1cccc(-c2ccccc2)c1", "proton_affinity_kcal_per_mol": 211.0}
{"substituent": "hydroxymethyl", "molecule": "CC(C)CC(=O)c1cccc(CO)c1", "product": "CC(C)CC(=[OH+])c1cccc(CO)c1", "proton_affinity_kcal_per_mol": 211.7}
{"substituent": "amino", "molecule": "CC(C)CC(=O)c1cccc(N)c1", "product": "CC(C)CC(=[OH+])c1cccc(N)c1", "proton_affinity_kcal_per_mol": 212.0}
{"substituent": "dimethylamino", "molecule": "CC(C)CC(=O)c1cccc(N(C)C)c1", "product": "CC(C)CC(=[OH+])c1cccc(N(C)C)c1", "proton_affinity_kcal_per_mol": 214.9}